Reaction enthalpies from bond strengths, computed (gas phase, 298.15 K, bond dissociation enthalpies in kJ/mol, machine-learned potential, ±2 kJ/mol):

FCCCCCl + bromine, BrBr -> FCC(Br)CCCl + hydrogen bromide, Br; broken C-H in FCCCCCl 421, Br-Br in bromine, BrBr 192; formed C-Br in FCC(Br)CCCl 299, H-Br in hydrogen bromide, Br 365; ΔH 613 - 664 = -51 kJ/mol

CN(C)C(CS(C)(=O)=O)N=O + methane, C -> trimethylamine, CN(C)C + CS(=O)(=O)CCN=O; broken N-C in CN(C)C(CS(C)(=O)=O)N=O 214, C-H in methane, C 438; formed N-C in trimethylamine, CN(C)C 330, C-H in CS(=O)(=O)CCN=O 299; ΔH 652 - 629 = 23 kJ/mol